Enthalpies of isomers, calculated (isolated molecules, 298.15 K)

C14H26N4O2S2 (±0.3 kcal/mol):

{"isomer": "C[C@@H]1[C@@H](NS(=O)(=O)C(C)(C)c2cnsn2)[C@H]1[C@@H](N)C(C)(C)C", "delta_h_relative_to_the_lowest_isomer_listed_kcal_per_mol": 0.0}
{"isomer": "C[C@@H]1[C@@H](NS(=O)(=O)C(C)(C)c2cnsn2)[C@@H]1[C@@H](N)C(C)(C)C", "delta_h_relative_to_the_lowest_isomer_listed_kcal_per_mol": 0.7}
{"isomer": "C[C@@H]1[C@H](NS(=O)(=O)C(C)(C)c2cnsn2)[C@@H]1[C@@H](N)C(C)(C)C", "delta_h_relative_to_the_lowest_isomer_listed_kcal_per_mol": 1.9}
{"isomer": "C[C@@H]1[C@@H](NS(=O)(=O)C(C)(C)c2cnsn2)[C@@H]1[C@H](N)C(C)(C)C", "delta_h_relative_to_the_lowest_isomer_listed_kcal_per_mol": 3.6}

C13H30BrNOSSi2 (±0.3 kcal/mol):

{"isomer": "C[C@@H]1S[C@H](OCC[Si](C)(C)CBr)CCN1[Si](C)(C)C", "delta_h_relative_to_the_lowest_isomer_listed_kcal_per_mol": 0.0}
{"isomer": "C[C@@H]1S[C@@H](OCC[Si](C)(C)CBr)CCN1[Si](C)(C)C", "delta_h_relative_to_the_lowest_isomer_listed_kcal_per_mol": 0.4}

C9H15N4O3P (±0.7 kcal/mol):

{"isomer": "C[C@@H](NCO)OC(=O)c1ncc(P(C)C)nn1", "delta_h_relative_to_the_lowest_isomer_listed_kcal_per_mol": 0.0}
{"isomer": "CCn1nc(C(=O)OC)c([P@@](C)C/C=N\\O)n1", "delta_h_relative_to_the_lowest_isomer_listed_kcal_per_mol": 22.7}

C9H9ClO (±0.2 kcal/mol):

{"isomer": "O/C(=C\\Cl)Cc1ccccc1", "delta_h_relative_to_the_lowest_isomer_listed_kcal_per_mol": 0.0}
{"isomer": "O/C(=C/Cl)Cc1ccccc1", "delta_h_relative_to_the_lowest_isomer_listed_kcal_per_mol": 4.1}

C6H11N3O3 (±0.2 kcal/mol):

{"isomer": "NC(=O)[C@@H]1CCC[C@@H]([N+](=O)[O-])N1", "delta_h_relative_to_the_lowest_isomer_listed_kcal_per_mol": 0.0}
{"isomer": "NC(=O)[C@@H]1CCC[C@H]([N+](=O)[O-])N1", "delta_h_relative_to_the_lowest_isomer_listed_kcal_per_mol": 0.5}

C5H8O2S (±0.18 kcal/mol):

{"isomer": "CC(=O)/C=C/[S@@](C)=O", "delta_h_relative_to_the_lowest_isomer_listed_kcal_per_mol": 0.0}
{"isomer": "CC(=O)/C=C\\[S@@](C)=O", "delta_h_relative_to_the_lowest_isomer_listed_kcal_per_mol": 2.2}

C4H10N2O2S (±0.4 kcal/mol):

{"isomer": "O=C(NCS)NCCO", "delta_h_relative_to_the_lowest_isomer_listed_kcal_per_mol": 0.0}
{"isomer": "CN(C)[C@@H](NS)C(=O)O", "delta_h_relative_to_the_lowest_isomer_listed_kcal_per_mol": 19.8}
{"isomer": "CN(C)CSC[N+](=O)[O-]", "delta_h_relative_to_the_lowest_isomer_listed_kcal_per_mol": 85.5}

C8H14O3 (±0.2 kcal/mol):

{"isomer": "CC(=O)O[C@H]1CC[C@H](O)CC1", "delta_h_relative_to_the_lowest_isomer_listed_kcal_per_mol": 0.0}
{"isomer": "CC(=O)O[C@H]1CC[C@@H](O)CC1", "delta_h_relative_to_the_lowest_isomer_listed_kcal_per_mol": 0.1}